Reaction thermochemistry (calculated, isolated molecules, 298.15 K, from a machine-learned potential, ±3 kJ/mol)

reaction: reaction enthalpy (kJ/mol) | ΔG (kJ/mol) | log10 K
CC(=O)OCC(=O)CC(N)=O + methylamine (CN) = CN=C(COC(C)=O)CC(N)=O + water (O): -8 | -2 | 0.3
CC(=O)OCC(=O)CC(N)=O + water (O) = CC(=O)OCC(=O)CC(=O)O + ammonia (N): 14 | 13 | -2.2
CC(=O)OCC(=O)CC(N)=O + water (O) = CC(=O)OCC(O)(O)CC(N)=O: -40 | 7 | -1.2
CC(=O)OCC(=O)CC(N)=O + hydroxylamine (NO) = CC(=O)OCC(CC(N)=O)=NO + water (O): -50 | -42 | 7.4
CC(=O)OCC(=O)CC(N)=O + water (O) = acetic acid (CC(=O)O) + NC(=O)CC(=O)CO: 7 | -3 | 0.5
CC(=O)OCC(=O)CC(N)=O + methane (C) = CCC(=O)COC(C)=O + formamide (NC=O): 38 | 21 | -3.8
CC(=O)OCC(=O)CC(N)=O + methane (C) = ethyl acetate (CCOC(C)=O) + NC(=O)CC=O: 34 | 18 | -3.2
CC(=O)OCC(=O)CC(N)=O + chlorine (ClCl) = CC(=O)OC(Cl)C(=O)CC(N)=O + hydrogen chloride (Cl): -112 | -110 | 19.3
CC(=O)OCC(=O)CCN + chlorine (ClCl) = CC(=O)OCC(=O)CC(N)Cl + hydrogen chloride (Cl): -138 | -137 | 24.0
CC(=O)OCC(=O)CCN + hydrogen cyanide (C#N) = CC(=O)OCC(O)(C#N)CCN: -52 | -6 | 1.1
CC(=O)OCC(=O)CCN + hydroxylamine (NO) = CC(=O)OCC(CCN)=NO + water (O): -34 | -33 | 5.8
CC(=O)OCC(=O)CCN + hydrogen ([H][H]) = CC(=O)OCC(O)CCN: -64 | -28 | 5.0
CC(=O)OCC(=O)CCN + methanol (CO) = COC(O)(CCN)COC(C)=O: -48 | 7 | -1.2
CC(=O)OCC(=O)CCN + methane (C) = CC(=O)CCN + methyl acetate (COC(C)=O): 15 | -1 | 0.2
CC(=O)OCC(=O)CCN + chlorine (ClCl) = CC(=O)OCC(=O)C(Cl)CN + hydrogen chloride (Cl): -113 | -110 | 19.3
CC(=O)OCC(=O)CCN + methane (C) = CC(=O)COC(C)=O + ethylamine (CCN): 20 | 5 | -0.9
CC(=O)OCC(=O)CN[N+](=O)[O-] + methanol (CO) = COC(O)(CN[N+](=O)[O-])COC(C)=O: -47 | 9 | -1.6
CC(=O)OCC(=O)CN[N+](=O)[O-] + hydrogen cyanide (C#N) = CC(=O)OCC(O)(C#N)CN[N+](=O)[O-]: -48 | 2 | -0.3
CC(=O)OCC(=O)CN[N+](=O)[O-] + methane (C) = CC(=O)OCC=O + CCN[N+](=O)[O-]: 38 | 26 | -4.6
CC(=O)OCC(=O)CN[N+](=O)[O-] + methane (C) = CC(=O)COC(C)=O + CN[N+](=O)[O-]: 12 | -1 | 0.2
CC(=O)OCC(=O)CN[N+](=O)[O-] + hydrogen ([H][H]) = CC(=O)OCC(O)CN[N+](=O)[O-]: -76 | -38 | 6.6
CC(=O)OCC(=O)CN[N+](=O)[O-] + hydroxylamine (NO) = CC(=O)OCC(CN[N+](=O)[O-])=NO + water (O): -43 | -34 | 6.0
CC(=O)OCC(=O)CN[N+](=O)[O-] + water (O) = acetic acid (CC(=O)O) + O=C(CO)CN[N+](=O)[O-]: 8 | 1 | -0.1
CC(=O)OCC(=O)CN[N+](=O)[O-] + chlorine (ClCl) = CC(=O)OCC(=O)C(Cl)N[N+](=O)[O-] + hydrogen chloride (Cl): -109 | -106 | 18.6